**Enthalpies of isomers (calculated, isolated molecules, 298.15 K)**

**C7H6N2S (±0.02 eV)**

isomer	relative enthalpy (eV)
[N-]=[N+]=Cc1ccc(S)cc1	1.280
CSc1cccnc1C#N	0.319
S=C=NCc1ccncc1	0.312
CSc1ncccc1C#N	0.079
N#CCc1ncccc1S	0.058
N#CCc1cccnc1S	0.000

**C12H20N4O2S (±0.04 eV)**

isomer	relative enthalpy (eV)
CN(C)[C@H]1CCC[C@H](NS(=O)(=O)c2ccnnc2)C1	1.955
NC(=O)[C@H]1CC[C@]23CCN[C@H]2N(/C=N/O)CS[C@H]3C1	1.069
CC(C)(CC(=O)N[C@H]1CCCCCO1)c1nnns1	0.950
O=S(=O)(N[C@H]1CCCNC1)[C@@H]1CCc2[nH]cnc2C1	0.000

**C7H10N2O2 (±0.02 eV)**

isomer	relative enthalpy (eV)
CCOc1c(C)n[nH]c1C=O	0.156
CO[C@H]1Cc2ocnc2CN1	0.000

**C13H12ClNO (±0.011 eV)**

isomer	relative enthalpy (eV)
C=C[C@H](Cl)OC/C=C\c1ccc(C#N)cc1	0.099
C=C[C@H](Cl)OC/C=C/c1ccc(C#N)cc1	0.000

**C6H6O4 (±0.02 eV)**

isomer	relative enthalpy (eV)
c1coc([C@H]2COOO2)c1	6.651
c1coc([C@H]2OCOO2)c1	4.569
CC(=O)OC1=C[C@H]1C(=O)O	2.431
CC(=O)O[C@H]1C=C1C(=O)O	2.175
CC(=O)OC#CCC(=O)O	2.124
O=C(O)CC1=C[C@H]1C(=O)O	1.822
O=C1C[C@H]([C@@H]2CO2)C(=O)O1	1.266
CC(=O)[C@H]1CC(=O)OC1=O	0.000

**C10H8S2 (±0.01 eV)**

isomer	relative enthalpy (eV)
C(=C/c1cccs1)/c1cccs1	0.220
C(=C\c1cccs1)/c1cccs1	0.000

**C8H11N3O (±0.02 eV)**

isomer	relative enthalpy (eV)
C=CCc1cc(NC(C)=O)[nH]n1	1.336
CC(=O)N[C@H]1Cc2cn[nH]c2C1	1.095
CC(=O)Nc1c[nH]c(C2CC2)n1	0.941
CN(C)c1ncccc1C(N)=O	0.573
CC(=O)Nc1cnccc1CN	0.471
CCc1nccc(NC(C)=O)n1	0.000

**C7H7ClN2O3 (±0.01 eV)**

isomer	relative enthalpy (eV)
COC(=O)/C(=N\O)n1cccc1Cl	0.068
COC(=O)/C(=N/O)n1cccc1Cl	0.000